Relaxed molecules, computed positions (Å). Atoms in the order of the SMILES, hydrogens last

CCc1ccc(NC(C)=O)s1

atom x y z
C1 1.427 -1.817 -2.928
C2 0.624 -0.519 -3.014
C3 0.457 0.159 -1.689
C4 0.978 1.350 -1.278
C5 0.630 1.683 0.060
C6 -0.154 0.726 0.639
N7 -0.643 0.774 1.945
C8 -1.430 -0.177 2.527
C9 -1.790 0.076 3.967
O10 -1.796 -1.168 1.922
S11 -0.477 -0.584 -0.436
H12 0.926 -2.543 -2.289
H13 1.550 -2.260 -3.915
H14 2.414 -1.628 -2.508
H15 1.126 0.183 -3.681
H16 -0.353 -0.725 -3.453
H17 1.591 1.973 -1.913
H18 0.944 2.583 0.570
H19 -0.372 1.572 2.491
H20 -1.576 1.092 4.290
H21 -1.228 -0.619 4.590
H22 -2.847 -0.133 4.102

CC(C)(C)C[C@@H](C=O)[N+](=O)[O-]

atom x y z
C1 -1.352 -0.858 1.730
C2 -0.871 -0.143 0.468
C3 -1.371 1.299 0.492
C4 -1.438 -0.865 -0.754
C5 0.663 -0.188 0.498
C6 1.398 0.522 -0.630
C7 2.880 0.677 -0.300
O8 3.243 1.227 0.705
N9 1.328 -0.228 -1.922
O10 0.969 0.382 -2.917
O11 1.692 -1.394 -1.899
H12 -1.008 -1.893 1.747
H13 -2.441 -0.864 1.772
H14 -0.981 -0.362 2.629
H15 -0.940 1.851 1.328
H16 -2.456 1.317 0.601
H17 -1.131 1.830 -0.431
H18 -1.052 -1.883 -0.827
H19 -1.207 -0.344 -1.683
H20 -2.524 -0.921 -0.677
H21 1.005 -1.225 0.524
H22 1.013 0.292 1.414
H23 0.987 1.507 -0.838
H24 3.594 0.262 -1.030

C=C[C@@H](CF)OC/C=C\C=O

atom x y z
C1 -2.873 -0.526 0.224
C2 -1.838 -1.031 -0.441
C3 -0.568 -1.477 0.215
C4 -0.279 -2.944 -0.036
F5 -1.284 -3.716 0.516
O6 0.565 -0.808 -0.316
C7 0.617 0.559 0.057
C8 1.869 1.122 -0.526
C9 2.304 2.384 -0.394
C10 1.577 3.407 0.368
O11 0.526 3.208 0.945
H12 -3.779 -0.226 -0.284
H13 -2.842 -0.405 1.299
H14 -1.876 -1.146 -1.519
H15 -0.635 -1.306 1.296
H16 0.665 -3.221 0.428
H17 -0.237 -3.145 -1.106
H18 0.617 0.661 1.147
H19 -0.260 1.104 -0.304
H20 2.456 0.419 -1.104
H21 3.231 2.684 -0.862
H22 2.042 4.406 0.395

C=C[C@@H](N/C=C/[S@](C)=O)C(F)(F)F

atom x y z
C1 2.528 -0.632 -0.999
C2 1.598 -1.564 -0.826
C3 0.113 -1.294 -0.896
N4 -0.263 0.056 -1.203
C5 -0.263 1.044 -0.253
C6 -0.047 0.905 1.063
S7 -0.116 2.368 2.052
C8 -1.598 1.951 2.981
O9 -0.498 3.482 1.149
C10 -0.551 -2.207 -1.917
F11 -1.878 -2.135 -1.854
F12 -0.206 -3.482 -1.715
F13 -0.189 -1.882 -3.165
H14 3.576 -0.879 -0.929
H15 2.268 0.398 -1.200
H16 1.878 -2.586 -0.606
H17 -0.347 -1.563 0.059
H18 -0.138 0.350 -2.155
H19 -0.493 2.037 -0.621
H20 0.261 -0.004 1.561
H21 -2.417 1.856 2.272
H22 -1.435 1.019 3.520
H23 -1.781 2.763 3.681

C[C@@H](CCF)OC(=O)Cc1ccncc1

atom x y z
C1 -0.278 -0.427 3.842
C2 -0.753 -0.009 2.470
C3 -1.262 1.424 2.453
C4 -1.721 1.939 1.107
F5 -0.621 2.201 0.290
O6 0.385 -0.128 1.590
C7 0.130 -0.493 0.321
O8 -0.952 -0.817 -0.091
C9 1.401 -0.440 -0.494
C10 1.151 -0.626 -1.960
C11 1.374 -1.842 -2.591
C12 1.109 -1.959 -3.951
N13 0.650 -0.961 -4.705
C14 0.436 0.206 -4.088
C15 0.666 0.421 -2.737
H16 0.528 0.224 4.178
H17 0.089 -1.451 3.822
H18 -1.096 -0.366 4.558
H19 -1.528 -0.681 2.105
H20 -2.112 1.481 3.139
H21 -0.488 2.091 2.839
H22 -2.259 2.879 1.218
H23 -2.344 1.214 0.586
H24 1.870 0.523 -0.294
H25 2.074 -1.208 -0.108
H26 1.747 -2.694 -2.037
H27 1.278 -2.900 -4.459
H28 0.061 1.009 -4.711
H29 0.462 1.387 -2.295

CC(=O)O[C@@H]1C[C@H]1Cl

atom x y z
C1 -0.565 2.394 -1.108
C2 -0.804 0.950 -0.785
O3 -1.850 0.369 -0.871
O4 0.344 0.356 -0.373
C5 0.205 -1.003 -0.029
C6 -0.064 -1.352 1.402
C7 1.304 -1.539 0.808
Cl8 1.896 -3.155 0.495
H9 -0.303 2.929 -0.197
H10 -1.464 2.818 -1.539
H11 0.271 2.487 -1.797
H12 -0.223 -1.623 -0.800
H13 -0.660 -2.231 1.588
H14 -0.174 -0.538 2.104
H15 2.085 -0.858 1.102